Bond strengths (computed, isolated molecules, 298.15 K, machine-learned potential, ±0.5 kcal/mol)

CC(=O)Oc1ccc(Cl)o1:

bond: radicals formed, bond dissociation enthalpy (kcal/mol)
C-C: [CH3] + O=[C]Oc1ccc(Cl)o1, 96.1
C-O: C[C]=O + [O]c1ccc(Cl)o1, 53.6
C-O: CC([O])=O + Clc1cc[c]o1, 106.1
C-Cl: CC(=O)Oc1cc[c]o1 + [Cl], 101.4
C-H: [CH2]C(=O)Oc1ccc(Cl)o1 + [H], 98.0
C-H: CC(=O)Oc1[c]cc(Cl)o1 + [H], 121.1
C-H: CC(=O)Oc1c[c]c(Cl)o1 + [H], 121.1

CC(=O)Oc1ccc(F)o1:

C-C: [CH3] + O=[C]Oc1ccc(F)o1, 95.2
C-O: C[C]=O + [O]c1ccc(F)o1, 52.6
C-O: CC([O])=O + Fc1cc[c]o1, 106.1
C-F: CC(=O)Oc1cc[c]o1 + [F], 130.4
C-H: [CH2]C(=O)Oc1ccc(F)o1 + [H], 98.0
C-H: CC(=O)Oc1[c]cc(F)o1 + [H], 121.2
C-H: CC(=O)Oc1c[c]c(F)o1 + [H], 121.9

CC(=O)Oc1ccc(N(C)C)o1:

C-C: [CH3] + CN(C)c1ccc(O[C]=O)o1, 94.3
C-O: C[C]=O + CN(C)c1ccc([O])o1, 46.9
C-O: CC([O])=O + CN(C)c1cc[c]o1, 105.9
C-N: CC(=O)Oc1cc[c]o1 + C[N]C, 104.7
C-N: C[N]c1ccc(OC(C)=O)o1 + [CH3], 59.4
C-H: [CH2]C(=O)Oc1ccc(N(C)C)o1 + [H], 97.8
C-H: CC(=O)Oc1[c]cc(N(C)C)o1 + [H], 120.7
C-H: CC(=O)Oc1c[c]c(N(C)C)o1 + [H], 119.1
C-H: [CH2]N(C)c1ccc(OC(C)=O)o1 + [H], 92.4